**Computed conformers of CP(C)c1ccc(C(=O)O)o1 (isolated molecules, atoms numbered as in the SMILES, hydrogens last, machine-learned potential, ±0.4 kJ/mol)**

conformer: shape, energy above the lowest (kJ/mol)
1: C1-P2-C4-C5 130°; C6-C7-C8-O9 180°; C7-C8-O10-H20 180°, 0.00
2: C1-P2-C4-C5 129°; C6-C7-C8-O9 0°; C7-C8-O10-H20 -180°, 0.37